# Calculated effects of one substituent (gas phase, 298.15 K, from a machine-learned potential, ±0.03 eV)

## Addition of hydrogen cyanide to the carbonyl group with C#N

{"substituent": "chloro", "molecule": "O=C(CO)c1cccc(Cl)c1", "product": "N#CC(O)(CO)c1cccc(Cl)c1", "reaction_enthalpy_ev": -0.382}
{"substituent": "bromo", "molecule": "O=C(CO)c1cccc(Br)c1", "product": "N#CC(O)(CO)c1cccc(Br)c1", "reaction_enthalpy_ev": -0.382}
{"substituent": "trifluoromethyl", "molecule": "O=C(CO)c1cccc(C(F)(F)F)c1", "product": "N#CC(O)(CO)c1cccc(C(F)(F)F)c1", "reaction_enthalpy_ev": -0.382}
{"substituent": "cyano", "molecule": "N#Cc1cccc(C(=O)CO)c1", "product": "N#Cc1cccc(C(O)(C#N)CO)c1", "reaction_enthalpy_ev": -0.381}
{"substituent": "nitro", "molecule": "O=C(CO)c1cccc([N+](=O)[O-])c1", "product": "N#CC(O)(CO)c1cccc([N+](=O)[O-])c1", "reaction_enthalpy_ev": -0.378}
{"substituent": "carbamoyl", "molecule": "NC(=O)c1cccc(C(=O)CO)c1", "product": "N#CC(O)(CO)c1cccc(C(N)=O)c1", "reaction_enthalpy_ev": -0.375}
{"substituent": "vinyl", "molecule": "C=Cc1cccc(C(=O)CO)c1", "product": "C=Cc1cccc(C(O)(C#N)CO)c1", "reaction_enthalpy_ev": -0.371}
{"substituent": "ethynyl", "molecule": "C#Cc1cccc(C(=O)CO)c1", "product": "C#Cc1cccc(C(O)(C#N)CO)c1", "reaction_enthalpy_ev": -0.371}
{"substituent": "H", "molecule": "O=C(CO)c1ccccc1", "product": "N#CC(O)(CO)c1ccccc1", "reaction_enthalpy_ev": -0.367}
{"substituent": "carboxy", "molecule": "O=C(O)c1cccc(C(=O)CO)c1", "product": "N#CC(O)(CO)c1cccc(C(=O)O)c1", "reaction_enthalpy_ev": -0.364}
{"substituent": "isopropyl", "molecule": "CC(C)c1cccc(C(=O)CO)c1", "product": "CC(C)c1cccc(C(O)(C#N)CO)c1", "reaction_enthalpy_ev": -0.363}
{"substituent": "methylthio", "molecule": "CSc1cccc(C(=O)CO)c1", "product": "CSc1cccc(C(O)(C#N)CO)c1", "reaction_enthalpy_ev": -0.362}
{"substituent": "tert-butyl", "molecule": "CC(C)(C)c1cccc(C(=O)CO)c1", "product": "CC(C)(C)c1cccc(C(O)(C#N)CO)c1", "reaction_enthalpy_ev": -0.361}
{"substituent": "mercapto", "molecule": "O=C(CO)c1cccc(S)c1", "product": "N#CC(O)(CO)c1cccc(S)c1", "reaction_enthalpy_ev": -0.359}
{"substituent": "benzyl", "molecule": "O=C(CO)c1cccc(Cc2ccccc2)c1", "product": "N#CC(O)(CO)c1cccc(Cc2ccccc2)c1", "reaction_enthalpy_ev": -0.358}
{"substituent": "methoxycarbonyl", "molecule": "COC(=O)c1cccc(C(=O)CO)c1", "product": "COC(=O)c1cccc(C(O)(C#N)CO)c1", "reaction_enthalpy_ev": -0.356}
{"substituent": "cyclopropyl", "molecule": "O=C(CO)c1cccc(C2CC2)c1", "product": "N#CC(O)(CO)c1cccc(C2CC2)c1", "reaction_enthalpy_ev": -0.356}
{"substituent": "aminomethyl", "molecule": "NCc1cccc(C(=O)CO)c1", "product": "N#CC(O)(CO)c1cccc(CN)c1", "reaction_enthalpy_ev": -0.355}
{"substituent": "methoxy", "molecule": "COc1cccc(C(=O)CO)c1", "product": "COc1cccc(C(O)(C#N)CO)c1", "reaction_enthalpy_ev": -0.347}
{"substituent": "acetamido", "molecule": "CC(=O)Nc1cccc(C(=O)CO)c1", "product": "CC(=O)Nc1cccc(C(O)(C#N)CO)c1", "reaction_enthalpy_ev": -0.281}

## Bond dissociation enthalpy

{"substituent": "bromo", "molecule": "CC(F)CCBr", "product": "CC(F)[CH]CBr + [H]", "bond_dissociation_enthalpy_ev": 4.256}
{"substituent": "methylsulfonyl", "molecule": "CC(F)CCS(C)(=O)=O", "product": "CC(F)[CH]CS(C)(=O)=O + [H]", "bond_dissociation_enthalpy_ev": 4.291}
{"substituent": "methylthio", "molecule": "CSCCC(C)F", "product": "CSC[CH]C(C)F + [H]", "bond_dissociation_enthalpy_ev": 4.300}
{"substituent": "mercapto", "molecule": "CC(F)CCS", "product": "CC(F)[CH]CS + [H]", "bond_dissociation_enthalpy_ev": 4.306}
{"substituent": "tert-butyl", "molecule": "CC(F)CCC(C)(C)C", "product": "CC(F)[CH]CC(C)(C)C + [H]", "bond_dissociation_enthalpy_ev": 4.307}
{"substituent": "H", "molecule": "CCC(C)F", "product": "C[CH]C(C)F + [H]", "bond_dissociation_enthalpy_ev": 4.327}
{"substituent": "benzyl", "molecule": "CC(F)CCCc1ccccc1", "product": "CC(F)[CH]CCc1ccccc1 + [H]", "bond_dissociation_enthalpy_ev": 4.328}
{"substituent": "aminomethyl", "molecule": "CC(F)CCCN", "product": "CC(F)[CH]CCN + [H]", "bond_dissociation_enthalpy_ev": 4.330}
{"substituent": "methyl", "molecule": "CCCC(C)F", "product": "CC[CH]C(C)F + [H]", "bond_dissociation_enthalpy_ev": 4.337}
{"substituent": "cyclopropyl", "molecule": "CC(F)CCC1CC1", "product": "CC(F)[CH]CC1CC1 + [H]", "bond_dissociation_enthalpy_ev": 4.340}
{"substituent": "dimethylamino", "molecule": "CC(F)CCN(C)C", "product": "CC(F)[CH]CN(C)C + [H]", "bond_dissociation_enthalpy_ev": 4.343}
{"substituent": "carbamoyl", "molecule": "CC(F)CCC(N)=O", "product": "CC(F)[CH]CC(N)=O + [H]", "bond_dissociation_enthalpy_ev": 4.358}
{"substituent": "phenyl", "molecule": "CC(F)CCc1ccccc1", "product": "CC(F)[CH]Cc1ccccc1 + [H]", "bond_dissociation_enthalpy_ev": 4.365}
{"substituent": "methoxycarbonyl", "molecule": "COC(=O)CCC(C)F", "product": "COC(=O)C[CH]C(C)F + [H]", "bond_dissociation_enthalpy_ev": 4.385}
{"substituent": "acetamido", "molecule": "CC(=O)NCCC(C)F", "product": "CC(=O)NC[CH]C(C)F + [H]", "bond_dissociation_enthalpy_ev": 4.386}
{"substituent": "trifluoromethyl", "molecule": "CC(F)CCC(F)(F)F", "product": "CC(F)[CH]CC(F)(F)F + [H]", "bond_dissociation_enthalpy_ev": 4.387}
{"substituent": "acetyl", "molecule": "CC(=O)CCC(C)F", "product": "CC(=O)C[CH]C(C)F + [H]", "bond_dissociation_enthalpy_ev": 4.393}
{"substituent": "ethynyl", "molecule": "C#CCCC(C)F", "product": "C#CC[CH]C(C)F + [H]", "bond_dissociation_enthalpy_ev": 4.401}
{"substituent": "acetoxy", "molecule": "CC(=O)OCCC(C)F", "product": "CC(=O)OC[CH]C(C)F + [H]", "bond_dissociation_enthalpy_ev": 4.403}
{"substituent": "cyano", "molecule": "CC(F)CCC#N", "product": "CC(F)[CH]CC#N + [H]", "bond_dissociation_enthalpy_ev": 4.420}

{"substituent": "H", "molecule": "N#CCNS(=O)(=O)c1ccccc1", "product": "N#CC[N]S(=O)(=O)c1ccccc1 + [H]", "bond_dissociation_enthalpy_ev": 4.464}
{"substituent": "vinyl", "molecule": "C=Cc1cccc(S(=O)(=O)NCC#N)c1", "product": "C=Cc1cccc(S(=O)(=O)[N]CC#N)c1 + [H]", "bond_dissociation_enthalpy_ev": 4.466}
{"substituent": "hydroxy", "molecule": "N#CCNS(=O)(=O)c1cccc(O)c1", "product": "N#CC[N]S(=O)(=O)c1cccc(O)c1 + [H]", "bond_dissociation_enthalpy_ev": 4.468}
{"substituent": "mercapto", "molecule": "N#CCNS(=O)(=O)c1cccc(S)c1", "product": "N#CC[N]S(=O)(=O)c1cccc(S)c1 + [H]", "bond_dissociation_enthalpy_ev": 4.468}
{"substituent": "ethynyl", "molecule": "C#Cc1cccc(S(=O)(=O)NCC#N)c1", "product": "C#Cc1cccc(S(=O)(=O)[N]CC#N)c1 + [H]", "bond_dissociation_enthalpy_ev": 4.473}
{"substituent": "methyl", "molecule": "Cc1cccc(S(=O)(=O)NCC#N)c1", "product": "Cc1cccc(S(=O)(=O)[N]CC#N)c1 + [H]", "bond_dissociation_enthalpy_ev": 4.473}
{"substituent": "methoxycarbonyl", "molecule": "COC(=O)c1cccc(S(=O)(=O)NCC#N)c1", "product": "COC(=O)c1cccc(S(=O)(=O)[N]CC#N)c1 + [H]", "bond_dissociation_enthalpy_ev": 4.476}
{"substituent": "formyl", "molecule": "N#CCNS(=O)(=O)c1cccc(C=O)c1", "product": "N#CC[N]S(=O)(=O)c1cccc(C=O)c1 + [H]", "bond_dissociation_enthalpy_ev": 4.480}
{"substituent": "ethyl", "molecule": "CCc1cccc(S(=O)(=O)NCC#N)c1", "product": "CCc1cccc(S(=O)(=O)[N]CC#N)c1 + [H]", "bond_dissociation_enthalpy_ev": 4.480}
{"substituent": "acetamido", "molecule": "CC(=O)Nc1cccc(S(=O)(=O)NCC#N)c1", "product": "CC(=O)Nc1cccc(S(=O)(=O)[N]CC#N)c1 + [H]", "bond_dissociation_enthalpy_ev": 4.481}
{"substituent": "bromo", "molecule": "N#CCNS(=O)(=O)c1cccc(Br)c1", "product": "N#CC[N]S(=O)(=O)c1cccc(Br)c1 + [H]", "bond_dissociation_enthalpy_ev": 4.484}
{"substituent": "tert-butyl", "molecule": "CC(C)(C)c1cccc(S(=O)(=O)NCC#N)c1", "product": "CC(C)(C)c1cccc(S(=O)(=O)[N]CC#N)c1 + [H]", "bond_dissociation_enthalpy_ev": 4.486}
{"substituent": "cyano", "molecule": "N#CCNS(=O)(=O)c1cccc(C#N)c1", "product": "N#CC[N]S(=O)(=O)c1cccc(C#N)c1 + [H]", "bond_dissociation_enthalpy_ev": 4.497}
{"substituent": "nitro", "molecule": "N#CCNS(=O)(=O)c1cccc([N+](=O)[O-])c1", "product": "N#CC[N]S(=O)(=O)c1cccc([N+](=O)[O-])c1 + [H]", "bond_dissociation_enthalpy_ev": 4.505}
{"substituent": "acetyl", "molecule": "CC(=O)c1cccc(S(=O)(=O)NCC#N)c1", "product": "CC(=O)c1cccc(S(=O)(=O)[N]CC#N)c1 + [H]", "bond_dissociation_enthalpy_ev": 4.520}
{"substituent": "hydroxymethyl", "molecule": "N#CCNS(=O)(=O)c1cccc(CO)c1", "product": "N#CC[N]S(=O)(=O)c1cccc(CO)c1 + [H]", "bond_dissociation_enthalpy_ev": 4.538}
{"substituent": "methylthio", "molecule": "CSc1cccc(S(=O)(=O)NCC#N)c1", "product": "CSc1cccc(S(=O)(=O)[N]CC#N)c1 + [H]", "bond_dissociation_enthalpy_ev": 4.543}
{"substituent": "carbamoyl", "molecule": "N#CCNS(=O)(=O)c1cccc(C(N)=O)c1", "product": "N#CC[N]S(=O)(=O)c1cccc(C(N)=O)c1 + [H]", "bond_dissociation_enthalpy_ev": 4.550}
{"substituent": "aminomethyl", "molecule": "N#CCNS(=O)(=O)c1cccc(CN)c1", "product": "N#CC[N]S(=O)(=O)c1cccc(CN)c1 + [H]", "bond_dissociation_enthalpy_ev": 4.602}
{"substituent": "methylsulfonyl", "molecule": "CS(=O)(=O)c1cccc(S(=O)(=O)NCC#N)c1", "product": "CS(=O)(=O)c1cccc(S(=O)(=O)[N]CC#N)c1 + [H]", "bond_dissociation_enthalpy_ev": 4.625}